Calculated tautomeric equilibria (isolated molecules, 298.15 K, machine-learned potential, ±1.9 kJ/mol)

tautomer A	tautomer B	ΔH (A to B) (kJ/mol)	ΔG (A to B) (kJ/mol)
C#CC=C(O)C=CN(C)C	C#CCC(=O)C=CN(C)C	-18	-23
C#CC=C(O)C=CS(C)=O	C#CCC(=O)C=CS(C)=O	3	1